Computed electron affinities of radicals (isolated molecules, 298.15 K, ±2 kJ/mol)

| radical | anion | electron affinity (kJ/mol) |
| --- | --- | --- |
| CC(=O)N[C](O)C(=O)OCN(C)C | CC(=O)N[C-](O)C(=O)OCN(C)C | 133 |
| C[C](CCS(C)(=O)=O)C(N)=O | C[C-](CCS(C)(=O)=O)C(N)=O | 185 |
| [CH2]C(=O)NC(O)C(=O)OCN(C)C | [CH2-]C(=O)NC(O)C(=O)OCN(C)C | 211 |
| CC(=O)O[CH]C(=O)CC=O | CC(=O)O[CH-]C(=O)CC=O | 223 |
| CC(C[CH]S(C)(=O)=O)C(N)=O | CC(C[CH-]S(C)(=O)=O)C(N)=O | 228 |
| [CH2]C(=O)OCC(=O)CC=O | [CH2-]C(=O)OCC(=O)CC=O | 237 |
| [CH2]S(=O)(=O)CCC(C)C(N)=O | [CH2-]S(=O)(=O)CCC(C)C(N)=O | 260 |
| CC(=O)NC([O])C(=O)OCN(C)C | CC(=O)NC([O-])C(=O)OCN(C)C | 289 |
| CC(=O)OCC(=O)[CH]C=O | CC(=O)OCC(=O)[CH-]C=O | 301 |
| CC(=O)[N]C(O)C(=O)OCN(C)C | CC(=O)[N-]C(O)C(=O)OCN(C)C | 315 |
| CC(CCS(C)(=O)=O)C([NH])=O | CC(CCS(C)(=O)=O)C([NH-])=O | 331 |